Enthalpies of isomers (computed, isolated molecules, 298.15 K, ±0.3 kcal/mol)

**C13H16N2O2**

isomer: relative enthalpy (kcal/mol)
- O=C(O)N1CCCC[C@@H]1/C=N/c1ccccc1: 0.0
- O=C(O)N1CCCC[C@@H]1/C=N\c1ccccc1: 4.4

**C4H8BrNO**

- OCC/C=N/CBr: 0.0
- OCC/C=N\CBr: 5.1

**C14H19NS**

- c1ccc2c(c1)C[C@@H]1CCNCC[C@H]1CS2: 0.2
- c1ccc2c(c1)C[C@@H]1CCNCC[C@@H]1CS2: 0.0

**C12H10N2O**

- N#CC/C=C/OCc1ccc(C#N)cc1: 0.5
- N#CC/C=C\OCc1ccc(C#N)cc1: 0.0

**C17H26N2O4S**

- C[C@@H](/N=C/c1ccccc1)O[C@H]1C[C@@H](S(C)(=O)=O)C[C@@](C)(NO)C1: 0.0
- C[C@@H](/N=C/c1ccccc1)O[C@@H]1C[C@@H](S(C)(=O)=O)C[C@@](C)(NO)C1: 0.6
- C[C@@H](/N=C/c1ccccc1)O[C@@H]1C[C@H](S(C)(=O)=O)C[C@](C)(NO)C1: 0.0

**C14H20N4OS2**

- C#C[C@@H]1SCN(C#N)[C@@H]2C[C@@](NN)(C(C)=O)S[C@@H](CC)[C@@H]12: 3.1
- C#C[C@@H]1SCN(C#N)[C@@H]2C[C@](NN)(C(C)=O)S[C@@H](CC)[C@@H]12: 0.0
- C#C[C@@H]1SCN(C#N)[C@@H]2C[C@@](NN)(C(C)=O)S[C@H](CC)[C@H]12: 5.3
- C#C[C@@H]1SCN(C#N)[C@@H]2C[C@](NN)(C(C)=O)S[C@H](CC)[C@@H]12: 0.3

**C11H15N3**

- c1cc2c(nn1)C[C@@H]1NCCC[C@@H]1C2: 1.4
- c1cc2c(nn1)C[C@@H]1NCCC[C@H]1C2: 0.0

**C6H11FO2**

- OCC/C=C\[C@@H](O)CF: 0.3
- OCC/C=C/[C@@H](O)CF: 0.0